# Vibrations, computed (isolated molecules, harmonic)

## CSN1CCO[C@H](NC(C)=O)C1, C7H14N2O2S

Frequencies (harmonic, cm-1): 30, 44, 62, 77, 100, 128, 172, 204, 221, 279, 321, 326, 363, 418, 455, 501, 538, 550, 638, 648, 674, 706, 765, 865, 909, 926, 958, 963, 980, 992, 1014, 1055, 1059, 1104, 1112, 1150, 1174, 1193, 1247, 1257, 1298, 1318, 1342, 1352, 1363, 1391, 1403, 1407, 1423, 1468, 1478, 1488, 1489, 1496, 1500, 1507, 1535, 1764, 2979, 2994, 3026, 3043, 3055, 3105, 3113, 3118, 3131, 3135, 3136, 3138, 3164, 3633
Zero-point energy: 5.950 eV
Entropy at 298.15 K (vibrations below 60 cm^-1 counted as 60): 482.3 J/(mol K)
Rotational constants (GHz): 1.597, 0.434, 0.394

## CSN1CCO[C@H](O)C1, C5H11NO2S

Frequencies (harmonic, cm-1): 86, 101, 162, 174, 214, 285, 322, 350, 394, 454, 507, 546, 553, 675, 708, 788, 855, 913, 941, 961, 964, 981, 1032, 1084, 1108, 1147, 1158, 1188, 1239, 1282, 1300, 1320, 1342, 1363, 1385, 1402, 1421, 1448, 1468, 1488, 1489, 1501, 1512, 2980, 2995, 3038, 3043, 3106, 3117, 3120, 3123, 3135, 3138, 3766
Zero-point energy: 4.598 eV
Entropy at 298.15 K (vibrations below 60 cm^-1 counted as 60): 394.0 J/(mol K)
Rotational constants (GHz): 2.714, 0.921, 0.832

## CSN1CCOCC1, C5H11NOS

Frequencies (harmonic, cm-1): 94, 109, 174, 232, 253, 317, 324, 390, 436, 489, 583, 698, 718, 870, 872, 928, 957, 961, 981, 1050, 1089, 1099, 1154, 1166, 1205, 1234, 1292, 1316, 1336, 1342, 1361, 1393, 1402, 1425, 1469, 1487, 1488, 1494, 1498, 1506, 2973, 2974, 3007, 3008, 3042, 3101, 3102, 3113, 3115, 3134, 3137
Zero-point energy: 4.457 eV
Entropy at 298.15 K (vibrations below 60 cm^-1 counted as 60): 375.8 J/(mol K)
Rotational constants (GHz): 3.669, 1.092, 0.995